# Computed vibrations (gas phase, harmonic)

## CO[C@H]1CSC[C@H](CCNC(C)=O)[C@@H]1C(F)(F)F, C11H18F3NO2S

Frequencies (harmonic, cm-1): 24, 39, 43, 56, 66, 80, 85, 102, 140, 147, 157, 193, 212, 242, 255, 274, 309, 324, 331, 360, 398, 418, 428, 440, 469, 495, 536, 558, 588, 607, 640, 645, 718, 727, 787, 797, 832, 849, 875, 931, 947, 998, 999, 1016, 1028, 1054, 1060, 1100, 1104, 1122, 1128, 1144, 1153, 1182, 1186, 1215, 1221, 1226, 1259, 1264, 1275, 1286, 1293, 1310, 1319, 1350, 1360, 1376, 1395, 1404, 1413, 1423, 1430, 1470, 1476, 1479, 1483, 1487, 1496, 1498, 1505, 1514, 1564, 1739, 3006, 3023, 3043, 3047, 3051, 3052, 3057, 3066, 3067, 3067, 3100, 3115, 3127, 3133, 3138, 3146, 3153, 3654
Zero-point energy: 771.4 kJ/mol
Entropy at 298.15 K (vibrations below 60 cm^-1 counted as 60): 598.8 J/(mol K)
Rotational constants (GHz): 0.544, 0.269, 0.206

## CO[C@H]1CSC[C@@H](CCNC(C)=O)[C@H]1C(F)(F)F, C11H18F3NO2S

Frequencies (harmonic, cm-1): 29, 31, 46, 56, 65, 90, 98, 107, 133, 149, 182, 206, 227, 246, 274, 279, 291, 324, 329, 373, 378, 418, 446, 452, 477, 505, 524, 532, 553, 617, 633, 638, 730, 757, 796, 806, 830, 853, 888, 933, 946, 976, 1001, 1011, 1023, 1059, 1065, 1104, 1124, 1126, 1138, 1144, 1164, 1167, 1182, 1200, 1217, 1230, 1244, 1258, 1279, 1286, 1304, 1311, 1325, 1355, 1373, 1379, 1399, 1403, 1407, 1412, 1456, 1478, 1479, 1484, 1489, 1493, 1495, 1498, 1498, 1519, 1567, 1734, 2984, 3018, 3027, 3030, 3058, 3062, 3069, 3081, 3084, 3092, 3105, 3118, 3135, 3138, 3139, 3142, 3154, 3658
Zero-point energy: 772.8 kJ/mol
Entropy at 298.15 K (vibrations below 60 cm^-1 counted as 60): 593.1 J/(mol K)
Rotational constants (GHz): 0.454, 0.291, 0.284